# Tautomeric equilibria (calculated, isolated molecules, 298.15 K, ±0.5 kcal/mol)

tautomer A	tautomer B	ΔH (A to B) (kcal/mol)	ΔG (A to B) (kcal/mol)
CC#CCC(=CC(C)=O)C1CC1	CC#CC=C(CC(C)=O)C1CC1	-4.6	-4.5
C=C(O)CC(=CC#CC)C1CC1	CC#CC=C(CC(C)=O)C1CC1	-11.2	-11.8
CC#CC=C(C=C(C)O)C1CC1	CC#CC=C(CC(C)=O)C1CC1	-6.3	-7.2
C=C(O)CC(CC#CC)=C1CC1	CC#CC=C(CC(C)=O)C1CC1	-25.1	-25.3
CC(C=S)C1CC1	CC(=CS)C1CC1	-2.6	-3.3